Geometry, computed (gas phase, Å, at the energy minimum)

32
C13H12N6O
H 3.9606 -0.7103 -0.0378
C 0.3734 -1.7329 0.8571
C 1.9071 -0.1551 -0.1307
C 2.9455 -5.0840 2.2027
H 4.9984 -4.6658 1.8857
N -3.9950 1.9820 -0.7076
H 4.8567 -2.5737 0.9108
C 2.9500 -1.0028 0.2164
C -0.5383 1.4525 -0.7349
H -0.6405 -2.0179 1.1092
C 2.0980 -5.8479 2.6028
C -3.5153 3.0995 -1.3329
C -3.7509 5.3495 -2.1749
N -0.5243 0.2544 -0.1094
N -2.1955 3.1054 -1.4409
H -1.4258 -0.1078 0.1621
C 1.4226 -2.5680 1.1940
C 3.9144 -3.0313 1.1883
C 4.0073 -4.2516 1.7542
H 1.2147 -3.4942 1.7051
N -1.8944 1.9356 -0.8670
N -2.9499 1.2656 -0.4253
O 0.3791 2.0997 -1.1552
C 0.6040 -0.5257 0.1937
C 2.7425 -2.2180 0.8767
H 2.0975 0.7738 -0.6405
H -3.2838 5.8461 -1.3221
H 1.3406 -6.5066 2.9485
N -4.3322 4.0672 -1.8218
H -4.5345 5.9833 -2.5782
H -2.9931 5.2012 -2.9393
H -5.2391 4.0779 -1.3889

Structure: C#C/C=C\c1ccc(NC(=O)n2nnc(NC)n2)cc1